Vibrations (calculated, isolated molecules, harmonic):

**C[C@@H]1C[C@@H](N)[C@H](CCn2nccc2S)[C@H]1[C@H](O)c1cc(S)ns1, C15H22N4OS3**

Frequencies (harmonic, cm-1): 11, 27, 32, 48, 55, 69, 86, 112, 132, 140, 171, 173, 198, 215, 219, 241, 248, 257, 270, 283, 289, 302, 313, 359, 372, 398, 415, 438, 445, 469, 482, 496, 503, 523, 563, 610, 638, 653, 657, 668, 678, 700, 724, 794, 804, 818, 841, 848, 863, 893, 894, 908, 917, 926, 945, 952, 958, 983, 1002, 1009, 1030, 1039, 1052, 1054, 1090, 1097, 1104, 1117, 1129, 1148, 1156, 1165, 1168, 1184, 1202, 1212, 1230, 1248, 1275, 1282, 1308, 1311, 1318, 1333, 1348, 1351, 1361, 1364, 1373, 1378, 1394, 1400, 1408, 1415, 1417, 1428, 1436, 1469, 1475, 1489, 1492, 1503, 1508, 1508, 1530, 1567, 1654, 2569, 2718, 2981, 2991, 3015, 3024, 3029, 3033, 3045, 3054, 3084, 3084, 3092, 3099, 3110, 3159, 3227, 3253, 3277, 3472, 3546, 3564
Zero-point energy: 957 kJ/mol
Entropy at 298.15 K (vibrations below 60 cm^-1 counted as 60): 662.2 J/(mol K)
Rotational constants (GHz): 0.417, 0.107, 0.098

**C[C@@H]1C[C@@H](N)C[C@H](/C=C\C(C)(C)C)[C@H]1Br, C13H24BrN**

Frequencies (harmonic, cm-1): 7, 29, 45, 82, 119, 139, 164, 199, 214, 236, 244, 250, 256, 278, 292, 326, 340, 356, 369, 380, 387, 397, 407, 445, 470, 488, 573, 662, 677, 722, 759, 776, 834, 861, 884, 899, 920, 923, 944, 958, 961, 962, 1012, 1021, 1035, 1051, 1055, 1065, 1083, 1098, 1114, 1134, 1165, 1183, 1199, 1220, 1238, 1243, 1252, 1278, 1288, 1305, 1327, 1349, 1368, 1375, 1386, 1396, 1401, 1403, 1404, 1414, 1420, 1423, 1453, 1479, 1486, 1490, 1491, 1497, 1501, 1510, 1510, 1514, 1529, 1656, 1715, 2971, 3015, 3022, 3023, 3023, 3028, 3029, 3045, 3055, 3064, 3069, 3091, 3096, 3099, 3101, 3104, 3104, 3110, 3116, 3117, 3135, 3166, 3494, 3580
Zero-point energy: 924 kJ/mol
Entropy at 298.15 K (vibrations below 60 cm^-1 counted as 60): 549.8 J/(mol K)
Rotational constants (GHz): 0.580, 0.336, 0.242

**C[C@@H]1C[C@H](N)C[C@H](/C=C/C(C)(C)C)[C@H]1Br, C13H24BrN**

Frequencies (harmonic, cm-1): 20, 41, 47, 86, 106, 149, 162, 184, 210, 216, 236, 240, 249, 276, 285, 292, 309, 322, 339, 353, 398, 412, 434, 439, 479, 494, 515, 537, 592, 719, 779, 840, 855, 859, 895, 926, 937, 946, 950, 961, 962, 991, 995, 1027, 1047, 1051, 1056, 1082, 1093, 1100, 1129, 1157, 1165, 1174, 1195, 1225, 1245, 1252, 1266, 1282, 1299, 1310, 1313, 1330, 1335, 1351, 1360, 1381, 1396, 1397, 1402, 1413, 1417, 1427, 1430, 1484, 1485, 1491, 1494, 1498, 1503, 1509, 1510, 1510, 1526, 1656, 1722, 2947, 3016, 3021, 3022, 3023, 3024, 3030, 3030, 3033, 3062, 3066, 3074, 3099, 3101, 3104, 3105, 3107, 3108, 3110, 3111, 3137, 3139, 3494, 3581
Zero-point energy: 922 kJ/mol
Entropy at 298.15 K (vibrations below 60 cm^-1 counted as 60): 557.5 J/(mol K)
Rotational constants (GHz): 0.558, 0.283, 0.200